# Calculated bond strengths of O=C(O)CBr (gas phase, 298.15 K, from a machine-learned potential, ±0.017 eV)

bond: radicals formed, bond dissociation enthalpy (eV)
- O-H: [O]C(=O)CBr + hydrogen atom ([H]), 4.746
- C-O: O=[C]CBr + hydroxyl radical ([OH]), 4.609
- C-H: O=C(O)[CH]Br + hydrogen atom ([H]), 4.014
- C-C: O=[C]O + [CH2]Br, 3.800
- C-Br: [CH2]C(=O)O + bromine atom ([Br]), 2.690